Calculated reaction enthalpies from bond strengths (isolated molecules, 298.15 K, bond dissociation enthalpies in kcal/mol, ±0.5 kcal/mol):

NC(=O)C1CN(S)CCO1 + methane, C -> CSN1CCOC(C(N)=O)C1 + hydrogen, [H][H]
Broken: S-H in NC(=O)C1CN(S)CCO1 71.5, C-H in methane, C 104.7
Formed: S-C in CSN1CCOC(C(N)=O)C1 59.1, H-H in hydrogen, [H][H] 104.1
ΔH = 176.2 - 163.2 = 13.0 kcal/mol

NC(=O)N1CCOC(Br)C1 + hydrogen bromide, Br -> BrC1CN(Br)CCO1 + formamide, NC=O
Broken: N-C in NC(=O)N1CCOC(Br)C1 90.6, Br-H in hydrogen bromide, Br 87.2
Formed: N-Br in BrC1CN(Br)CCO1 45.8, C-H in formamide, NC=O 93.8
ΔH = 177.8 - 139.6 = 38.2 kcal/mol

NC(=O)N1CCOC(C(F)(F)F)C1 + ammonia, N -> NC(=O)N1CCOC(N)C1 + fluoroform, FC(F)F
Broken: C-C in NC(=O)N1CCOC(C(F)(F)F)C1 95.3, N-H in ammonia, N 107.2
Formed: C-N in NC(=O)N1CCOC(N)C1 91.2, C-H in fluoroform, FC(F)F 106.6
ΔH = 202.5 - 197.8 = 4.7 kcal/mol

NC(=O)N1CCOC(C2CC2)C1 + hydrogen bromide, Br -> bromocyclopropane, BrC1CC1 + NC(=O)N1CCOCC1
Broken: C-C in NC(=O)N1CCOC(C2CC2)C1 98.2, Br-H in hydrogen bromide, Br 87.2
Formed: C-Br in bromocyclopropane, BrC1CC1 77.5, C-H in NC(=O)N1CCOCC1 96.9
ΔH = 185.4 - 174.4 = 11.0 kcal/mol